Vibrations of C[C@@H](N)CC=O, C4H9NO (calculated, gas phase, harmonic)

Frequencies (harmonic, cm-1): 105, 158, 196, 245, 324, 343, 400, 460, 684, 741, 848, 888, 945, 989, 998, 1044, 1135, 1192, 1244, 1279, 1333, 1386, 1412, 1422, 1431, 1449, 1500, 1509, 1659, 1778, 2929, 2985, 3021, 3035, 3063, 3112, 3120, 3502, 3586
Zero-point energy: 343.6 kJ/mol
Entropy at 298.15 K (vibrations below 60 cm^-1 counted as 60): 342.0 J/(mol K)
Rotational constants (GHz): 6.811, 2.372, 1.949